# Conformers, computed (isolated molecules, atoms numbered as in the SMILES, hydrogens last, ±0.1 kcal/mol)

## C#CC[C@@H]1CC[C@@H]1C(=C)C

| conformer | shape | relative energy (kcal/mol) |
| --- | --- | --- |
| 1 | C2-C3-C4-C5 -72°; C6-C7-C8-C9 1° | 0.00 |
| 2 | C2-C3-C4-C5 -180°; C6-C7-C8-C9 -9° | 0.75 |
| 3 | C2-C3-C4-C5 -173°; C6-C7-C8-C9 -11° | 1.00 |
| 4 | C2-C3-C4-C5 -62°; C6-C7-C8-C9 -10° | 1.29 |
| 5 | C2-C3-C4-C5 37°; C6-C7-C8-C9 -2° | 1.74 |

## C#CC[C@@H]1CC[C@H]1C(=O)O

| conformer | shape | relative energy (kcal/mol) |
| --- | --- | --- |
| 1 | C2-C3-C4-C5 54°; C6-C7-C8-O9 103°; C7-C8-O10-H20 178° | 0.00 |
| 2 | C2-C3-C4-C5 -66°; C6-C7-C8-O9 96°; C7-C8-O10-H20 177° | 0.81 |
| 3 | C2-C3-C4-C5 -67°; C6-C7-C8-O9 43°; C7-C8-O10-H20 -179° | 0.87 |
| 4 | C2-C3-C4-C5 169°; C6-C7-C8-O9 -116°; C7-C8-O10-H20 -179° | 1.32 |

## C#CC[C@@H]1CC[C@@H]1C(C)=O

| conformer | shape | relative energy (kcal/mol) |
| --- | --- | --- |
| 1 | C2-C3-C4-C5 -179°; C6-C7-C8-C9 160° | 0.00 |
| 2 | C2-C3-C4-C5 -71°; C6-C7-C8-C9 172° | 0.55 |
| 3 | C2-C3-C4-C5 50°; C6-C7-C8-C9 29° | 1.02 |
| 4 | C2-C3-C4-C5 -69°; C6-C7-C8-C9 43° | 1.51 |
| 5 | C2-C3-C4-C5 50°; C6-C7-C8-C9 175° | 1.93 |

## C#CC[C@@H]1CC[C@H]1C(C)=O

| conformer | shape | relative energy (kcal/mol) |
| --- | --- | --- |
| 1 | C2-C3-C4-C5 54°; C6-C7-C8-C9 -65° | 0.00 |
| 2 | C2-C3-C4-C5 170°; C6-C7-C8-C9 -136° | 0.40 |
| 3 | C2-C3-C4-C5 168°; C6-C7-C8-C9 -175° | 0.72 |
| 4 | C2-C3-C4-C5 -65°; C6-C7-C8-C9 -67° | 0.91 |
| 5 | C2-C3-C4-C5 -66°; C6-C7-C8-C9 -125° | 1.55 |

## C#CC[C@@H]1CC[C@@H]1C=O

| conformer | shape | relative energy (kcal/mol) |
| --- | --- | --- |
| 1 | C2-C3-C4-C5 172°; C6-C7-C8-O9 -4° | 0.00 |
| 2 | C2-C3-C4-C5 175°; C6-C7-C8-O9 -11° | 0.38 |
| 3 | C2-C3-C4-C5 49°; C6-C7-C8-O9 -159° | 1.08 |
| 4 | C2-C3-C4-C5 47°; C6-C7-C8-O9 14° | 1.39 |
| 5 | C2-C3-C4-C5 -69°; C6-C7-C8-O9 -137° | 1.43 |

## C#CC[C@@H]1CC[C@H]1C=O

| conformer | shape | relative energy (kcal/mol) |
| --- | --- | --- |
| 1 | C2-C3-C4-C5 54°; C6-C7-C8-O9 110° | 0.00 |
| 2 | C2-C3-C4-C5 169°; C6-C7-C8-O9 2° | 0.40 |
| 3 | C2-C3-C4-C5 54°; C6-C7-C8-O9 -1° | 0.57 |
| 4 | C2-C3-C4-C5 -66°; C6-C7-C8-O9 110° | 0.90 |